Torsional profiles of [C-]#[N+]Cc1ccc(C#N)cc1 (computed, gas phase, the rest relaxed at each angle, atoms numbered as in the SMILES, hydrogens last, machine-learned potential, ±0.1 kcal/mol)

N2-C3-C4-C5 angle (degrees)  torsional energy (kcal/mol)
-150                         0.3
-120                         0.8
-90                          1.0
-60                          0.8
-30                          0.2
0                            0.0
30                           0.2
60                           0.8
90                           1.0
120                          0.8
150                          0.3
180                          0.0